# Conformers of C[C@H]1CCC[C@@H]1NC(=O)O/N=C\c1cc(/C=N/O)sn1 (calculated, gas phase, atoms numbered as in the SMILES, hydrogens last, machine-learned potential, ±0.4 kJ/mol)

conformer	shape	energy above the lowest (kJ/mol)
1	C5-C6-N7-C8 -57°; C6-N7-C8-O9 0°; N7-C8-O10-N11 -1°; C8-O10-N11-C12 179°; N11-C12-C13-C14 -1°	0.0
2	C5-C6-N7-C8 134°; C6-N7-C8-O9 -3°; N7-C8-O10-N11 162°; C8-O10-N11-C12 169°; N11-C12-C13-C14 -9°	8.6
3	C5-C6-N7-C8 -56°; C6-N7-C8-O9 -2°; N7-C8-O10-N11 -166°; C8-O10-N11-C12 -172°; N11-C12-C13-C14 11°	10.9
4	C5-C6-N7-C8 169°; C6-N7-C8-O9 5°; N7-C8-O10-N11 165°; C8-O10-N11-C12 171°; N11-C12-C13-C14 -9°	12.0
5	C5-C6-N7-C8 -57°; C6-N7-C8-O9 5°; N7-C8-O10-N11 -168°; C8-O10-N11-C12 -81°; N11-C12-C13-C14 -12°	16.2